# Effects of one substituent (calculated, gas phase, 298.15 K, ±0.6 kcal/mol)

## Bond dissociation enthalpy

| substituent | molecule | product | bond dissociation enthalpy (kcal/mol) |
| --- | --- | --- | --- |
| propynyl | CC#CC(O)(C#N)CS | CC#C[C](O)CS + [C]#N | 99.2 |
| 4-methylphenyl | Cc1ccc(C(O)(C#N)CS)cc1 | Cc1ccc([C](O)CS)cc1 + [C]#N | 101.5 |
| trifluoromethyl | N#CC(O)(CS)C(F)(F)F | [C]#N + O[C](CS)C(F)(F)F | 106.4 |
| methylthio | CSC(O)(C#N)CS | CS[C](O)CS + [C]#N | 107.6 |
| cyclobutyl | N#CC(O)(CS)C1CCC1 | [C]#N + O[C](CS)C1CCC1 | 112.6 |

## Deprotonation enthalpy

| substituent | molecule | product | deprotonation enthalpy (kcal/mol) |
| --- | --- | --- | --- |
| ethynyl | C#Cc1ccc2c(S(C)(=O)=O)c[nH]c2c1 | C#Cc1ccc2c(S(C)(=O)=O)c[n-]c2c1 | 327.1 |
| acetamido | CC(=O)Nc1ccc2c(S(C)(=O)=O)c[nH]c2c1 | CC(=O)Nc1ccc2c(S(C)(=O)=O)c[n-]c2c1 | 327.6 |
| methoxy | COc1ccc2c(S(C)(=O)=O)c[nH]c2c1 | COc1ccc2c(S(C)(=O)=O)c[n-]c2c1 | 332.0 |
| dimethylamino | CN(C)c1ccc2c(S(C)(=O)=O)c[nH]c2c1 | CN(C)c1ccc2c(S(C)(=O)=O)c[n-]c2c1 | 332.8 |
| amino | CS(=O)(=O)c1c[nH]c2cc(N)ccc12 | CS(=O)(=O)c1c[n-]c2cc(N)ccc12 | 333.8 |

## Hydrolysis of the C(=O)-N bond with O

| substituent | molecule | product | reaction enthalpy (kcal/mol) |
| --- | --- | --- | --- |
| bromo | C=CC(Br)NC(=O)c1ccccc1 | C=CC(N)Br + O=C(O)c1ccccc1 | 0.9 |
| cyano | C=CC(C#N)NC(=O)c1ccccc1 | C=CC(N)C#N + O=C(O)c1ccccc1 | 3.5 |
| acetyl | C=CC(NC(=O)c1ccccc1)C(C)=O | C=CC(N)C(C)=O + O=C(O)c1ccccc1 | 4.5 |
| hydroxymethyl | C=CC(CO)NC(=O)c1ccccc1 | C=CC(N)CO + O=C(O)c1ccccc1 | 5.1 |
| aminomethyl | C=CC(CN)NC(=O)c1ccccc1 | C=CC(N)CN + O=C(O)c1ccccc1 | 6.1 |